Computed vibrations of C[S@@](=O)[C@@H](N)Cc1ccc(Cl)cc1, C9H12ClNOS (gas phase, harmonic)

Frequencies (harmonic, cm-1): 41, 52, 66, 89, 148, 172, 202, 242, 266, 288, 308, 325, 348, 376, 391, 415, 421, 492, 584, 634, 642, 698, 707, 752, 797, 817, 851, 865, 907, 942, 966, 972, 982, 998, 1037, 1094, 1118, 1120, 1130, 1166, 1200, 1229, 1235, 1262, 1316, 1328, 1344, 1371, 1392, 1442, 1454, 1476, 1482, 1531, 1619, 1647, 1655, 3043, 3056, 3066, 3120, 3148, 3157, 3179, 3181, 3211, 3212, 3513, 3613
Zero-point energy: 520 kJ/mol
Entropy at 298.15 K (vibrations below 60 cm^-1 counted as 60): 485.1 J/(mol K)
Rotational constants (GHz): 1.363, 0.297, 0.276